# Computed isomers (gas phase, 298.15 K)

## C13H20N2O5S (±0.3 kcal/mol)

isomer: enthalpy above the lowest of these (kcal/mol)
O=C(O[C@H]1C[C@@H]2CCS[C@H]2[C@H]([N+](=O)[O-])O1)C1CCNCC1: 0.0
O=C(O[C@H]1C[C@H]2CCS[C@@H]2[C@@H]([N+](=O)[O-])O1)C1CCNCC1: 0.2
O=C(O[C@H]1C[C@H]2CCS[C@@H]2[C@H]([N+](=O)[O-])O1)C1CCNCC1: 0.7
O=C(O[C@H]1C[C@H]2CCS[C@H]2[C@@H]([N+](=O)[O-])O1)C1CCNCC1: 3.0

## C12H15ClN2O2S (±0.3 kcal/mol)

Clc1ccncc1O[C@H]1CNC[C@@H]2SCOC[C@H]12: 0.0
Clc1ccncc1O[C@H]1CNC[C@H]2SCOC[C@@H]21: 1.0
Clc1ccncc1O[C@H]1CNC[C@@H]2SCOC[C@@H]12: 1.2
Clc1ccncc1O[C@H]1CNC[C@H]2SCOC[C@H]21: 7.1

## C9H17F2N3O2 (±0.7 kcal/mol)

NC[C@]1(O)C[C@@H]2N(C(F)F)CN[C@@]21CCO: 0.0
C[C@]1(C(F)(F)NNCCO)CC[C@@H]1C(N)=O: 1.0

## C8H12FN9 (±0.3 kcal/mol)

CC(C)(CF)/C(=C(\N)n1cnnn1)n1cnnn1: 0.0
CC(C)(CF)/C(=C(/N)n1cnnn1)n1cnnn1: 0.5

## C7H12F2O2S (±0.5 kcal/mol)

CSCC(=O)O[C@H](C)CC(F)F: 0.0
CSC[C@H](C)OC(=O)CC(F)F: 0.1

## C8H13NO2 (±0.2 kcal/mol)

C=C(C)/C=C(\O)CNC(C)=O: 0.0
C=C(C)/C=C(/O)CNC(C)=O: 2.1

## C10H10F3NO (±0.7 kcal/mol)

NC(=O)CCc1cccc(C(F)(F)F)c1: 0.0
CCc1cc(C(N)=O)ccc1C(F)(F)F: 0.6
CC(=O)Nc1cccc(CC(F)(F)F)c1: 0.8
Cc1cccc(NC(=O)CC(F)(F)F)c1: 3.4
CCC(=O)Nc1cccc(C(F)(F)F)c1: 4.5
FC(F)(F)Oc1ccnc2c1CCCC2: 13.9
CCc1cc(C(C)=O)cc(C(F)(F)F)n1: 16.4
FC(F)(F)Oc1ccc2c(c1)NCCC2: 16.6
CC(=O)c1cccc(NCC(F)(F)F)c1: 17.4
CC(=O)CNc1cccc(C(F)(F)F)c1: 18.3
FC(F)(F)Oc1ncccc1C1CCC1: 36.3
O/N=C(\CCc1ccccc1)C(F)(F)F: 54.7

## C13H25N3OS (±0.3 kcal/mol)

C1C[C@H](OC2CCSCC2)N[C@@H]2CNCN[C@H]2C1: 0.0
C1C[C@H](OC2CCSCC2)N[C@@H]2CNCN[C@@H]2C1: 2.7
C1C[C@H](OC2CCSCC2)N[C@H]2CNCN[C@@H]2C1: 4.4
C1C[C@H](OC2CCSCC2)N[C@H]2CNCN[C@H]2C1: 5.7